Conformers of C#Cc1nc(CCO)cs1, computed (isolated molecules, atoms numbered as in the SMILES, hydrogens last, ±0.1 kcal/mol):

conformer: shape, relative energy (kcal/mol)
1: N4-C5-C6-C7 45°; C5-C6-C7-O8 -70°; C6-C7-O8-H16 52°; hydrogen bond O8-H···N4 2.07 Å, 0.00
2: N4-C5-C6-C7 -68°; C5-C6-C7-O8 -64°; C6-C7-O8-H16 65°, 1.49